Bonds broken and formed, computed (gas phase, 298.15 K, bond dissociation enthalpies in kJ/mol, ±2 kJ/mol)

[N-]=[N+]=CN + CCl (chloromethane) → CN (methylamine) + [N-]=[N+]=CCl
Broken: N-C in [N-]=[N+]=CN 337.4, C-Cl in CCl (chloromethane) 349.7
Formed: N-C in CN (methylamine) 352.4, C-Cl in [N-]=[N+]=CCl 306.9
ΔH = 687.1 - 659.3 = 27.8 kJ/mol

CC(=O)CC(O)CC(=O)N=[N+]=[N-] + ClCl (chlorine) → CC(=O)CCl + [N-]=[N+]=NC(=O)CC(O)Cl
Broken: C-C in CC(=O)CC(O)CC(=O)N=[N+]=[N-] 343.8, Cl-Cl in ClCl (chlorine) 242.0
Formed: C-Cl in CC(=O)CCl 318.9, C-Cl in [N-]=[N+]=NC(=O)CC(O)Cl 346.9
ΔH = 585.8 - 665.8 = -80.0 kJ/mol

CC#CC=[N+]=[N-] + OO (hydrogen peroxide) → [N-]=[N+]=CO + CC#CO
Broken: C-C in CC#CC=[N+]=[N-] 514.7, O-O in OO (hydrogen peroxide) 209.5
Formed: C-O in [N-]=[N+]=CO 353.4, C-O in CC#CO 504.0
ΔH = 724.2 - 857.4 = -133.2 kJ/mol

COCCCC[N+](=O)[O-] + OO (hydrogen peroxide) → COCCO + O=[N+]([O-])CCO
Broken: C-C in COCCCC[N+](=O)[O-] 386.5, O-O in OO (hydrogen peroxide) 209.5
Formed: C-O in COCCO 402.3, C-O in O=[N+]([O-])CCO 403.3
ΔH = 596.0 - 805.6 = -209.6 kJ/mol

CN(C)c1cscc1Cl + Cl (hydrogen chloride) → CN(C)c1csc(Cl)c1Cl + [H][H] (hydrogen)
Broken: C-H in CN(C)c1cscc1Cl 497.8, Cl-H in Cl (hydrogen chloride) 431.1
Formed: C-Cl in CN(C)c1csc(Cl)c1Cl 412.8, H-H in [H][H] (hydrogen) 435.4
ΔH = 928.9 - 848.2 = 80.7 kJ/mol

CC(=O)C1CC(N)CCC1=O + S (hydrogen sulfide) → CS (methanethiol) + NC1CCC(=O)C(C=O)C1
Broken: C-C in CC(=O)C1CC(N)CCC1=O 357.9, S-H in S (hydrogen sulfide) 380.5
Formed: C-S in CS (methanethiol) 311.1, C-H in NC1CCC(=O)C(C=O)C1 376.5
ΔH = 738.4 - 687.6 = 50.8 kJ/mol